# Calculated bond strengths (gas phase, 298.15 K, from a machine-learned potential, ±0.02 eV)

## CC(=O)CC=NCc1ccc(C(F)(F)F)cc1

bond  radicals formed                                          bond dissociation enthalpy (eV)
C-F   CC(=O)CC=NCc1ccc([C](F)F)cc1 + fluorine atom ([F])       5.163
C-H   CC(=O)CC=NCc1c[c]c(C(F)(F)F)cc1 + hydrogen atom ([H])    4.943
C-H   CC(=O)CC=NCc1[c]cc(C(F)(F)F)cc1 + hydrogen atom ([H])    4.905
C-C   CC(=O)CC=NCc1cc[c]cc1 + F[C](F)F                         4.812
C-H   CC(=O)C[C]=NCc1ccc(C(F)(F)F)cc1 + hydrogen atom ([H])    4.207
C-H   [CH2]C(=O)CC=NCc1ccc(C(F)(F)F)cc1 + hydrogen atom ([H])  4.174
C-C   [CH2]N=CCC(C)=O + FC(F)(F)c1cc[c]cc1                     3.950
C-H   CC(=O)[CH]C=NCc1ccc(C(F)(F)F)cc1 + hydrogen atom ([H])   3.697
C-C   methyl radical ([CH3]) + O=[C]CC=NCc1ccc(C(F)(F)F)cc1    3.693
C-C   [CH2]C(C)=O + [CH]=NCc1ccc(C(F)(F)F)cc1                  3.669
C-H   CC(=O)CC=N[CH]c1ccc(C(F)(F)F)cc1 + hydrogen atom ([H])   3.363
C-C   acetyl radical (C[C]=O) + [CH2]C=NCc1ccc(C(F)(F)F)cc1    3.126
C-N   CC(=O)CC=[N] + [CH2]c1ccc(C(F)(F)F)cc1                   2.730

## NCC(CCF)c1ccc(C(F)(F)F)cc1

bond  radicals formed                                        bond dissociation enthalpy (eV)
C-F   NCC(CCF)c1ccc([C](F)F)cc1 + fluorine atom ([F])        5.200
C-H   NCC(CCF)c1c[c]c(C(F)(F)F)cc1 + hydrogen atom ([H])     4.940
C-F   [CH2]CC(CN)c1ccc(C(F)(F)F)cc1 + fluorine atom ([F])    4.910
C-H   NCC(CCF)c1[c]cc(C(F)(F)F)cc1 + hydrogen atom ([H])     4.875
C-C   NCC(CCF)c1cc[c]cc1 + F[C](F)F                          4.808
C-C   NC[CH]CCF + FC(F)(F)c1cc[c]cc1                         4.480
N-H   [NH]CC(CCF)c1ccc(C(F)(F)F)cc1 + hydrogen atom ([H])    4.382
C-H   NCC([CH]CF)c1ccc(C(F)(F)F)cc1 + hydrogen atom ([H])    4.353
C-H   NCC(C[CH]F)c1ccc(C(F)(F)F)cc1 + hydrogen atom ([H])    4.331
C-H   N[CH]C(CCF)c1ccc(C(F)(F)F)cc1 + hydrogen atom ([H])    4.042
C-C   [CH2]C(CN)c1ccc(C(F)(F)F)cc1 + [CH2]F                  3.992
C-H   NC[C](CCF)c1ccc(C(F)(F)F)cc1 + hydrogen atom ([H])     3.847
C-N   amino radical ([NH2]) + [CH2]C(CCF)c1ccc(C(F)(F)F)cc1  3.736
C-C   NC[CH]c1ccc(C(F)(F)F)cc1 + [CH2]CF                     3.434
C-C   [CH2]N + FCC[CH]c1ccc(C(F)(F)F)cc1                     3.077

## CC(=O)OCCC(C)C1CC1

bond  radicals formed                               bond dissociation enthalpy (eV)
C-H   CC(=O)OCCC(C)C1[CH]C1 + hydrogen atom ([H])   4.709
C-H   CC(=O)OCCC(C)[C]1CC1 + hydrogen atom ([H])    4.616
C-H   [CH2]C(CCOC(C)=O)C1CC1 + hydrogen atom ([H])  4.425
C-O   acetyl radical (C[C]=O) + CC(CC[O])C1CC1      4.333
C-H   CC(=O)OC[CH]C(C)C1CC1 + hydrogen atom ([H])   4.332
C-H   [CH2]C(=O)OCCC(C)C1CC1 + hydrogen atom ([H])  4.293
C-C   C[CH]CCOC(C)=O + [CH]1CC1                     4.244
C-H   CC(=O)O[CH]CC(C)C1CC1 + hydrogen atom ([H])   4.242
C-H   C[C](CCOC(C)=O)C1CC1 + hydrogen atom ([H])    4.205
C-C   methyl radical ([CH3]) + CC(CCO[C]=O)C1CC1    4.059
C-C   [CH2]OC(C)=O + [CH2]C(C)C1CC1                 3.897
C-O   CC([O])=O + [CH2]CC(C)C1CC1                   3.876
C-C   [CH2]COC(C)=O + C[CH]C1CC1                    3.806
C-C   CC(=O)OCC[CH]C1CC1 + methyl radical ([CH3])   3.778

## COC(=O)CC(O)(OC)OC

bond  radicals formed                               bond dissociation enthalpy (eV)
O-H   COC(=O)CC([O])(OC)OC + hydrogen atom ([H])    4.988
C-O   CO[C](CC(=O)OC)OC + hydroxyl radical ([OH])   4.566
C-O   methoxy radical (C[O]) + COC(O)(C[C]=O)OC     4.448
C-H   [CH2]OC(=O)CC(O)(OC)OC + hydrogen atom ([H])  4.339
C-H   COC(=O)[CH]C(O)(OC)OC + hydrogen atom ([H])   4.263
C-C   CO[C]=O + [CH2]C(O)(OC)OC                     4.209
C-H   [CH2]OC(O)(CC(=O)OC)OC + hydrogen atom ([H])  4.179
C-O   CO[C](O)CC(=O)OC + methoxy radical (C[O])     3.959
C-O   methyl radical ([CH3]) + COC(O)(CC([O])=O)OC  3.899
C-O   COC(=O)CC([O])(O)OC + methyl radical ([CH3])  3.894
C-C   [CH2]C(=O)OC + CO[C](O)OC                     3.786